Calculated electron affinities of radicals (gas phase, 298.15 K, machine-learned potential, ±0.5 kcal/mol)

radical,anion,electron affinity (kcal/mol)
O=S(=O)([CH]C1CC1)NCO,O=S(=O)([CH-]C1CC1)NCO,50.7
[O]CNS(=O)(=O)CC1CC1,O=S(=O)(CC1CC1)NC[O-],68.0
O=S(=O)(CC1CC1)[N]CO,O=S(=O)(CC1CC1)[N-]CO,76.7
CON=CC1(C#CC2=N[N]N=C2)CCC(F)NC1,CON=CC1(C#Cc2cn[n-]n2)CCC(F)NC1,84.2